Bond lengths and angles of C(=C\[C@H]1C[C@H]1Oc1ccccc1)/C1CCC1 (calculated, gas phase, atoms numbered as in the SMILES, hydrogens last):

| bond | length (Å) |
| --- | --- |
| C1=C2 | 1.334 |
| C2-C3 | 1.473 |
| C3-C4 | 1.517 |
| C4-C5 | 1.484 |
| C5-O6 | 1.397 |
| O6-C7 | 1.368 |
| C7:C8 | 1.394 |
| C8:C9 | 1.386 |
| C9:C10 | 1.394 |
| C10:C11 | 1.387 |
| C11:C12 | 1.394 |
| C1-C13 | 1.488 |
| C13-C14 | 1.553 |
| C14-C15 | 1.543 |
| C15-C16 | 1.544 |
| C5-C3 | 1.512 |
| C12:C7 | 1.391 |
| C16-C13 | 1.544 |

| angle | value (degrees) |
| --- | --- |
| C2-C1-C13 | 124.8 |
| C1-C2-C3 | 123.9 |
| C2-C3-C4 | 120.0 |
| C2-C3-C5 | 118.7 |
| C4-C3-C5 | 58.7 |
| C3-C4-C5 | 60.5 |
| C4-C5-O6 | 115.0 |
| C4-C5-C3 | 60.9 |
| O6-C5-C3 | 118.6 |
| C5-O6-C7 | 116.9 |
| O6-C7-C8 | 115.5 |
| O6-C7-C12 | 124.1 |
| C8-C7-C12 | 120.3 |
| C7-C8-C9 | 119.8 |